# Calculated enthalpies of isomers (isolated molecules, 298.15 K)

## C8H11ClO2S (±0.01 eV)

isomer: enthalpy above the lowest of these (eV)
O[C@H](CCl)[C@@H](O)Cc1cccs1: 0.000
O[C@@H](CCl)[C@@H](O)Cc1cccs1: 0.002

## C10H10F4 (±0.03 eV)

C[C@@H](F)Cc1ccc(C(F)(F)F)cc1: 0.000
Fc1ccc(CCCC(F)(F)F)cc1: 0.011
F[C@@H](Cc1ccccc1)CC(F)(F)F: 0.021
CC[C@@H](F)c1ccc(C(F)(F)F)cc1: 0.084
Cc1ccc(C[C@@H](F)C(F)(F)F)cc1: 0.106
FCCCc1ccc(C(F)(F)F)cc1: 0.173

## C4H9N3O2 (±0.008 eV)

CN(C)[C@@H]1N[C@H]1[N+](=O)[O-]: 0.000
CN(C)[C@@H]1N[C@@H]1[N+](=O)[O-]: 0.091

## C15H23N3O2S2 (±0.014 eV)

CSc1cnncc1S(=O)(=O)N[C@@H]1CC[C@@H]2CCCC[C@H]2C1: 0.000
CSc1cnncc1S(=O)(=O)N[C@@H]1CC[C@H]2CCCC[C@@H]2C1: 0.001
CSc1cnncc1S(=O)(=O)N[C@@H]1CC[C@H]2CCCC[C@H]2C1: 0.094
CSc1cnncc1S(=O)(=O)N[C@@H]1CC[C@@H]2CCCC[C@@H]2C1: 0.254

## C7H11Cl (±0.008 eV)

Cl[C@@H]1CC[C@H]2CC[C@H]21: 0.000
Cl[C@@H]1CC[C@@H]2CC[C@@H]21: 0.032
Cl[C@@H]1CC[C@H]2CC[C@@H]21: 0.915
Cl[C@@H]1CC[C@@H]2CC[C@H]21: 0.926

## C10H11NO3 (±0.03 eV)

C=CC(=O)[C@@](C)(O)Oc1ccccn1: 0.000
COc1ccnc2c1[C@@H](C(=O)O)[C@@H]2C: 0.181
O=C(CCO)c1ccc(/C=N/O)cc1: 0.978
CC(=O)c1c(/C=N/O)cccc1CO: 1.102

## C12H13NO2 (±0.011 eV)

CC(=O)C/C=C\[C@@H](C=O)c1ccncc1: 0.000
CC(=O)C/C=C/[C@@H](C=O)c1ccncc1: 0.024

## C8H13NO (±0.009 eV)

CC(=O)C[C@@H]1C[C@H]1/C=C\N: 0.000
CC(=O)C[C@@H]1C[C@@H]1/C=C\N: 0.021
CC(=O)C[C@@H]1C[C@H]1/C=C/N: 0.146
CC(=O)C[C@@H]1C[C@@H]1/C=C/N: 0.153